Computed geometry (gas phase, Å, at the energy minimum)

30
C10H8N6O4S2
H -3.48 1.35 -1.64
C -1.15 1.88 1.33
H -2.42 3.56 1.65
C -0.89 0.77 0.51
H -2.22 -0.65 -2.33
C -1.76 0.57 -0.60
C -2.82 1.49 -0.80
N -0.69 -4.03 -1.54
H 0.05 -4.71 -1.50
N 4.07 2.40 0.87
O 0.63 0.25 3.21
O 1.15 -2.81 -2.61
N 3.13 3.24 1.16
H 1.18 -1.90 -0.06
N 3.58 1.18 1.11
S -0.25 -2.71 -2.41
C 0.36 -1.21 -0.20
C 2.32 1.32 1.57
O 2.22 -1.18 1.92
C -1.56 -0.51 -1.49
H 4.12 0.34 0.99
S 1.32 -0.07 2.01
N 2.02 2.59 1.60
C -2.21 2.70 1.03
N -3.05 2.52 -0.02
H -0.54 2.10 2.19
C -0.53 -1.38 -1.28
C 0.18 -0.17 0.67
H -1.57 -4.42 -1.85
O -1.17 -2.54 -3.48

Structure: NS(=O)(=O)c1cc(S(=O)(=O)c2nnn[nH]2)c2ccncc2c1

35
C14H12N4O3S2
N 0.52 -2.72 2.54
H -0.01 5.27 1.59
H 0.99 3.31 0.80
C -2.34 3.21 0.21
C 0.03 2.94 0.45
C 1.59 -3.08 0.44
C 1.64 -2.81 -0.89
O -1.77 6.03 0.79
H 2.23 -4.44 -3.80
H 2.29 -3.74 0.93
H -2.08 -0.94 3.26
H 0.87 -1.69 -2.57
C -1.25 1.26 -0.69
O 3.41 -2.56 -2.75
H -1.52 4.89 2.41
N -1.33 -1.02 1.34
N 2.06 -4.61 -2.81
C -1.31 -1.35 2.61
C 0.57 -2.44 1.21
N -0.42 -2.16 3.25
H -1.42 6.13 -0.10
O 3.74 -4.31 -1.00
S 2.90 -3.56 -1.88
C -1.12 3.69 0.68
C -1.05 4.99 1.43
C -0.02 1.73 -0.24
H -3.24 3.79 0.38
H 2.18 -5.57 -2.53
C -0.24 -1.29 -0.80
C -2.41 2.00 -0.46
H 0.88 1.18 -0.44
C 0.75 -1.91 -1.52
S -1.39 -0.24 -1.63
C -0.35 -1.57 0.60
H -3.36 1.61 -0.80

Structure: NS(=O)(=O)c1cc(Sc2ccc(CO)cc2)c2ncnnc2c1

18
C5H5N3O4S
C 1.00 0.17 1.69
H 2.19 -1.64 1.66
N -2.44 2.22 0.16
O 1.05 -2.89 -1.84
H -2.00 2.70 0.93
C 1.49 -1.01 1.14
N 0.13 0.96 1.06
H -0.26 -0.83 -1.78
S -1.38 1.73 -0.97
H 1.32 0.48 2.67
N 1.50 -2.61 -0.74
C -0.28 0.59 -0.14
O -2.11 0.96 -1.92
C 0.12 -0.56 -0.80
H -3.08 1.50 0.45
O -0.60 2.86 -1.33
O 2.31 -3.27 -0.12
C 1.02 -1.36 -0.12

Structure: NS(=O)(=O)c1cc([N+](=O)[O-])ccn1

29
C11H9N5O3S
C 0.77 2.97 -0.80
C -1.28 -1.72 0.65
C -0.43 0.68 -0.01
C -1.08 1.92 0.16
C -1.36 -0.28 0.52
H 3.59 3.42 -1.24
C -0.24 -2.49 0.29
H -0.92 4.09 -0.12
H -3.01 2.29 0.98
C -1.21 -4.81 0.97
N 3.15 4.27 -0.89
O 0.61 -5.92 0.38
N -2.45 0.33 0.95
C -0.62 -6.03 0.89
N 1.43 1.81 -0.98
N -2.27 1.65 0.73
O 1.65 4.29 -2.83
O 1.04 5.53 -0.76
C 0.85 0.69 -0.59
C -0.48 3.12 -0.24
N 0.87 -4.59 0.10
S 1.62 4.40 -1.42
C -0.21 -3.93 0.46
H -2.19 -4.58 1.34
H 1.41 -0.22 -0.74
H -0.95 -7.02 1.15
H 3.23 4.38 0.11
H -2.17 -2.18 1.08
H 0.66 -2.06 -0.14

Structure: NS(=O)(=O)c1cc2[nH]nc(/C=C/c3ccon3)c2cn1

40
C15H17N3O4S
C -2.96 -0.61 -1.89
C -1.50 0.11 0.81
O 2.02 3.47 1.71
H -3.88 1.06 0.06
O 0.30 0.08 -3.14
H -4.34 -1.67 -0.84
C 0.95 1.27 0.11
H 2.20 1.62 4.24
H 2.74 -0.03 -3.20
C 3.67 -2.44 -0.04
C 0.30 0.42 -0.79
C 2.94 -2.11 -1.13
C 0.94 0.23 -2.12
N 3.82 -0.23 -0.22
S 1.24 2.56 2.48
H -1.00 -1.43 -2.18
C -2.84 -0.45 1.19
H -1.85 -2.07 -0.77
H -1.28 1.20 2.66
H -4.93 -0.14 0.80
H -3.22 -1.16 -2.80
H 2.84 1.25 -1.99
H -3.07 -0.12 2.21
C -0.92 -0.19 -0.44
O 4.21 -1.35 0.52
C -3.99 -0.00 0.27
C 2.47 0.24 -2.18
H -2.83 0.43 -2.18
O 0.31 3.01 3.47
H 3.90 -3.37 0.45
C -1.63 -1.16 -1.34
H -2.81 -1.54 1.22
C 3.08 -0.69 -1.19
H 2.40 -2.76 -1.79
H 1.88 1.74 -0.14
H 3.18 1.52 2.87
C 0.38 1.53 1.35
N 2.24 1.50 3.24
C -0.84 0.96 1.70
N -4.11 -0.69 -1.00

Structure: NS(=O)(=O)c1cc2c(c(C(=O)Cc3ccon3)c1)CCNCC2

41
C16H17N3O4S
H -4.62 0.87 -0.77
H 4.63 0.06 4.61
H -2.38 0.92 1.34
H 0.44 -1.64 -2.09
H 0.22 -0.06 5.51
H 5.70 -0.36 2.43
C -0.42 -1.01 -1.95
C 2.63 -0.05 3.82
H -1.20 2.12 0.82
H -4.24 2.06 -2.01
H -0.61 -0.89 -6.15
C -3.82 1.48 -1.19
O 2.16 -1.28 -0.76
N -0.20 -1.15 -5.26
C 3.85 -0.53 1.36
S -1.27 -1.99 -4.33
C -2.03 1.51 0.48
H 0.67 -1.65 -5.37
C -1.67 0.59 -0.67
O -2.52 -1.98 -5.02
N 2.06 0.09 5.11
C -3.17 2.36 -0.11
C -1.44 -0.98 -2.90
H 2.58 0.77 5.65
C -0.54 -0.20 -0.82
H 0.78 -0.24 2.80
C 2.46 -0.48 1.46
H 4.30 -0.73 0.40
H -3.88 2.69 0.65
C 4.02 -0.09 3.72
C 1.85 -0.24 2.69
H -2.74 3.24 -0.58
H -3.36 -0.23 -3.52
O -0.63 -3.20 -3.94
C -2.69 0.59 -1.62
C 4.62 -0.33 2.50
O 0.74 0.61 5.04
C 1.68 -0.70 0.20
C -2.58 -0.20 -2.76
H 0.18 0.41 1.00
N 0.42 -0.17 0.21

Structure: NS(=O)(=O)c1cc2c(c(NC(=O)c3cccc(NO)c3)c1)CCC2